## Bond lengths and angles (calculated, isolated molecules, atoms numbered as in the SMILES, hydrogens last)

### CO/C=N/OC(=O)CS

bond: length (Å)
- C1-O2: 1.434
- O2-C3: 1.326
- C3=N4: 1.276
- N4-O5: 1.423
- O5-C6: 1.359
- C6=O7: 1.194
- C6-C8: 1.511
- C8-S9: 1.805

angle: value (degrees)
- C1-O2-C3: 115.2
- O2-C3-N4: 121.5
- C3-N4-O5: 107.3
- N4-O5-C6: 111.9
- O5-C6-O7: 125.6
- O5-C6-C8: 108.4
- O7-C6-C8: 125.9
- C6-C8-S9: 112.5

### CO/C=N\OC(=O)CS

bond: length (Å)
- C1-O2: 1.429
- O2-C3: 1.334
- C3=N4: 1.274
- N4-O5: 1.416
- O5-C6: 1.362
- C6=O7: 1.193
- C6-C8: 1.511
- C8-S9: 1.805

angle: value (degrees)
- C1-O2-C3: 114.0
- O2-C3-N4: 125.9
- C3-N4-O5: 109.1
- N4-O5-C6: 111.8
- O5-C6-O7: 125.9
- O5-C6-C8: 108.3
- O7-C6-C8: 125.8
- C6-C8-S9: 112.4

### COCC(=O)O/N=C\C(F)(F)F

bond: length (Å)
- C1-O2: 1.417
- O2-C3: 1.389
- C3-C4: 1.518
- C4=O5: 1.186
- C4-O6: 1.385
- O6-N7: 1.396
- N7=C8: 1.272
- C8-C9: 1.512
- C9-F10: 1.335
- C9-F11: 1.331
- C9-F12: 1.331

angle: value (degrees)
- C1-O2-C3: 113.0
- O2-C3-C4: 112.8
- C3-C4-O5: 127.9
- C3-C4-O6: 107.0
- O5-C4-O6: 125.1
- C4-O6-N7: 112.3
- O6-N7-C8: 110.6
- N7-C8-C9: 126.7
- C8-C9-F10: 108.9
- C8-C9-F11: 112.1
- C8-C9-F12: 112.1
- F10-C9-F11: 107.7
- F10-C9-F12: 107.7
- F11-C9-F12: 108.2

### COCC(=O)O/N=C\C1CC1

bond: length (Å)
- C1-O2: 1.415
- O2-C3: 1.393
- C3-C4: 1.521
- C4=O5: 1.194
- C4-O6: 1.368
- O6-N7: 1.420
- N7=C8: 1.277
- C8-C9: 1.463
- C9-C10: 1.514
- C10-C11: 1.489
- C11-C9: 1.514

angle: value (degrees)
- C1-O2-C3: 113.0
- O2-C3-C4: 111.9
- C3-C4-O5: 125.1
- C3-C4-O6: 117.2
- O5-C4-O6: 117.7
- C4-O6-N7: 112.9
- O6-N7-C8: 110.0
- N7-C8-C9: 128.8
- C8-C9-C10: 117.1
- C8-C9-C11: 117.2
- C10-C9-C11: 58.9
- C9-C10-C11: 60.5
- C10-C11-C9: 60.6